Computed enthalpies of isomers of C3H7NOS (isolated molecules, 298.15 K, machine-learned potential, ±0.007 eV):

isomer: enthalpy above the lowest of these (eV)
CSC/C=N/O: 0.000
CSC/C=N\O: 0.021